**Computed bond lengths and angles (isolated molecules, atoms numbered as in the SMILES, hydrogens last)**

CC[C@@H]1CCC=C1C(N)=O:

bond: length (Å)
C1-C2: 1.522
C2-C3: 1.524
C3-C4: 1.542
C4-C5: 1.537
C5-C6: 1.502
C6=C7: 1.339
C7-C8: 1.483
C8-N9: 1.366
C8=O10: 1.218
C7-C3: 1.511

angle: value (degrees)
C1-C2-C3: 112.3
C2-C3-C4: 113.6
C2-C3-C7: 114.5
C4-C3-C7: 102.0
C3-C4-C5: 106.0
C4-C5-C6: 102.7
C5-C6-C7: 111.6
C6-C7-C8: 125.8
C6-C7-C3: 112.1
C8-C7-C3: 121.7
C7-C8-N9: 116.0
C7-C8-O10: 121.8
N9-C8-O10: 122.2

CC[C@@H]1CCC=C1CC(=O)O:

bond: length (Å)
C1-C2: 1.522
C2-C3: 1.524
C3-C4: 1.539
C4-C5: 1.537
C5-C6: 1.504
C6=C7: 1.335
C7-C8: 1.493
C8-C9: 1.507
C9=O10: 1.202
C9-O11: 1.351
C7-C3: 1.514

angle: value (degrees)
C1-C2-C3: 112.5
C2-C3-C4: 113.8
C2-C3-C7: 114.5
C4-C3-C7: 102.1
C3-C4-C5: 105.5
C4-C5-C6: 102.4
C5-C6-C7: 111.8
C6-C7-C8: 125.5
C6-C7-C3: 111.5
C8-C7-C3: 123.0
C7-C8-C9: 113.7
C8-C9-O10: 126.6
C8-C9-O11: 111.0
O10-C9-O11: 122.4

CC[C@@H]1CCC=C1COC:

bond: length (Å)
C1-C2: 1.522
C2-C3: 1.524
C3-C4: 1.541
C4-C5: 1.538
C5-C6: 1.504
C6=C7: 1.336
C7-C8: 1.495
C8-O9: 1.419
O9-C10: 1.410
C7-C3: 1.513

angle: value (degrees)
C1-C2-C3: 112.4
C2-C3-C4: 114.0
C2-C3-C7: 114.4
C4-C3-C7: 102.3
C3-C4-C5: 105.7
C4-C5-C6: 102.6
C5-C6-C7: 112.0
C6-C7-C8: 126.4
C6-C7-C3: 111.6
C8-C7-C3: 121.9
C7-C8-O9: 112.4
C8-O9-C10: 112.1

CC[C@@H]1CCC=C1N(C)C:

bond: length (Å)
C1-C2: 1.523
C2-C3: 1.534
C3-C4: 1.542
C4-C5: 1.541
C5-C6: 1.503
C6=C7: 1.345
C7-N8: 1.392
N8-C9: 1.446
N8-C10: 1.453
C7-C3: 1.514

angle: value (degrees)
C1-C2-C3: 113.9
C2-C3-C4: 114.3
C2-C3-C7: 111.8
C4-C3-C7: 102.6
C3-C4-C5: 106.5
C4-C5-C6: 103.1
C5-C6-C7: 111.8
C6-C7-N8: 127.5
C6-C7-C3: 112.0
N8-C7-C3: 120.1
C7-N8-C9: 115.0
C7-N8-C10: 116.0
C9-N8-C10: 112.7

CC[C@@H]1CCC=C1[SiH3]:

bond: length (Å)
C1-C2: 1.522
C2-C3: 1.524
C3-C4: 1.541
C4-C5: 1.535
C5-C6: 1.506
C6=C7: 1.342
C7-Si8: 1.851
C7-C3: 1.521

angle: value (degrees)
C1-C2-C3: 112.7
C2-C3-C4: 113.8
C2-C3-C7: 114.5
C4-C3-C7: 102.9
C3-C4-C5: 105.4
C4-C5-C6: 102.5
C5-C6-C7: 112.6
C6-C7-Si8: 124.3
C6-C7-C3: 110.2
Si8-C7-C3: 125.4

CN(C)C1=CCC[C@@H]1B(O)O:

bond: length (Å)
C1-N2: 1.460
N2-C3: 1.452
N2-C4: 1.408
C4=C5: 1.342
C5-C6: 1.505
C6-C7: 1.539
C7-C8: 1.542
C8-B9: 1.589
B9-O10: 1.364
B9-O11: 1.361
C8-C4: 1.514

angle: value (degrees)
C1-N2-C3: 111.3
C1-N2-C4: 114.4
C3-N2-C4: 114.2
N2-C4-C5: 127.6
N2-C4-C8: 119.7
C5-C4-C8: 111.8
C4-C5-C6: 111.1
C5-C6-C7: 103.2
C6-C7-C8: 105.1
C7-C8-B9: 115.9
C7-C8-C4: 102.3
B9-C8-C4: 110.2
C8-B9-O10: 119.2
C8-B9-O11: 121.7